Geometry of CC(=O)NCOC(=O)OCO, C5H9NO5 (computed, isolated molecules, Å, at the energy minimum)

Rotational constants (GHz): 2.701, 0.491, 0.482

20
C5H9NO5
C 2.40 -2.03 0.42
C 2.48 -0.63 -0.13
O 3.39 0.13 0.13
N 1.47 -0.23 -0.98
C 0.24 -0.92 -1.15
O -0.67 -0.73 -0.05
C -1.20 0.49 0.01
O -0.97 1.38 -0.78
O -2.01 0.57 1.05
C -2.59 1.88 1.22
O -3.48 2.19 0.21
H 2.41 -2.76 -0.39
H 1.49 -2.16 1.00
H 3.27 -2.19 1.05
H 1.49 0.74 -1.22
H 0.39 -1.99 -1.18
H -0.24 -0.57 -2.06
H -3.14 1.81 2.15
H -1.78 2.60 1.28
H -2.96 2.39 -0.57